## Reaction thermochemistry, computed (isolated molecules, 298.15 K, from a machine-learned potential, ±0.6 kcal/mol)

reaction: type, heat of reaction (kcal/mol), Gibbs energy of reaction (kcal/mol)
ethane (CC) + CC(O)OC=O = CC(=O)OC(C)O + methane (C): reverse of the exchange of groups with methane, -10.4, -10.2
CC(=O)OC(C)(O)Cl + hydrogen chloride (Cl) = CC(=O)OC(C)O + chlorine (ClCl): reverse of the chlorination of a saturated carbon, 30.6, 29.7
CC(=O)OC(O)CCl + hydrogen chloride (Cl) = CC(=O)OC(C)O + chlorine (ClCl): reverse of the chlorination of a saturated carbon, 25.7, 25.3
acetic acid (CC(=O)O) + CC(O)O = CC(=O)OC(C)O + water (O): reverse of the hydrolysis of the C(=O)-O bond, -3.9, -2.3
acetic anhydride (CC(=O)OC(C)=O) + hydrogen ([H][H]) = CC(=O)OC(C)O: reverse of the loss of hydrogen from the alcohol, -16.2, -6.8
ethane (CC) + CC(=O)OCO = CC(=O)OC(C)O + methane (C): reverse of the exchange of groups with methane, -8.9, -7.9
vinyl acetate (C=COC(C)=O) + water (O) = CC(=O)OC(C)O: reverse of the loss of water, -20.8, -9.0
CC(=O)OCC(N)(O)Cl + hydrogen chloride (Cl) = CC(=O)OCC(N)O + chlorine (ClCl): reverse of the chlorination of a saturated carbon, 34.6, 33.8
ethane (CC) + NC(O)COC=O = CC(=O)OCC(N)O + methane (C): reverse of the exchange of groups with methane, -11.0, -10.2
ethyl acetate (CCOC(C)=O) + NCO = CC(=O)OCC(N)O + methane (C): reverse of the exchange of groups with methane, -7.3, -4.3
NC(O)COC(=O)CCl + hydrogen chloride (Cl) = CC(=O)OCC(N)O + chlorine (ClCl): reverse of the chlorination of a saturated carbon, 22.0, 21.2
CC(=O)OC=CN + water (O) = CC(=O)OCC(N)O: reverse of the loss of water, -12.5, -0.5
acetic acid (CC(=O)O) + NC(O)CO = CC(=O)OCC(N)O + water (O): reverse of the hydrolysis of the C(=O)-O bond, -3.4, -2.1
CC(=O)OCC(N)=O + hydrogen ([H][H]) = CC(=O)OCC(N)O: reverse of the loss of hydrogen from the alcohol, -3.3, 6.4
CC(=O)OC(Cl)C(O)C#N + hydrogen chloride (Cl) = CC(=O)OCC(O)C#N + chlorine (ClCl): reverse of the chlorination of a saturated carbon, 26.3, 26.3
hydrogen cyanide (C#N) + CC(=O)OCC(C)O = CC(=O)OCC(O)C#N + methane (C): reverse of the exchange of groups with methane, -3.8, -2.5
acetic acid (CC(=O)O) + N#CC(O)CO = CC(=O)OCC(O)C#N + water (O): reverse of the hydrolysis of the C(=O)-O bond, -2.7, -0.9
CC(=O)OCC(O)C(N)=O = CC(=O)OCC(O)C#N + water (O): reverse of the addition of water to the C≡N bond, 24.0, 12.4
CC(=O)OC=CC#N + water (O) = CC(=O)OCC(O)C#N: reverse of the loss of water, -6.2, 5.7
CC(O)C#N + methyl acetate (COC(C)=O) = CC(=O)OCC(O)C#N + methane (C): reverse of the exchange of groups with methane, -4.5, -1.4
CC(=O)OCC(O)(Cl)C#N + hydrogen chloride (Cl) = CC(=O)OCC(O)C#N + chlorine (ClCl): reverse of the chlorination of a saturated carbon, 28.0, 27.4
CC(=O)OCC(=O)C#N + hydrogen ([H][H]) = CC(=O)OCC(O)C#N: reverse of the loss of hydrogen from the alcohol, -22.5, -13.0
CC(=O)OC(Cl)C(O)O + hydrogen chloride (Cl) = CC(=O)OCC(O)O + chlorine (ClCl): reverse of the chlorination of a saturated carbon, 26.8, 26.5
CC(=O)OCC(=O)O + hydrogen ([H][H]) = CC(=O)OCC(O)O: reverse of the loss of hydrogen from the alcohol, -4.6, 4.3
CC(=O)OC=CO + water (O) = CC(=O)OCC(O)O: reverse of the loss of water, -16.4, -4.6
acetic acid (CC(=O)O) + OCC(O)O = CC(=O)OCC(O)O + water (O): reverse of the hydrolysis of the C(=O)-O bond, -2.0, -0.6
ethane (CC) + O=COCC(O)O = CC(=O)OCC(O)O + methane (C): reverse of the exchange of groups with methane, -10.4, -10.2
CC(=O)OCC(O)(O)Cl + hydrogen chloride (Cl) = CC(=O)OCC(O)O + chlorine (ClCl): reverse of the chlorination of a saturated carbon, 33.9, 32.8